## Enthalpies of isomers of C10H8N2O2 (computed, gas phase, 298.15 K, machine-learned potential, ±1 kJ/mol)

isomer: relative enthalpy (kJ/mol)
- N#C/C(O)=C/C(=O)Cc1ccncc1: 0
- N#C/C(O)=C\C(=O)Cc1ccncc1: 40